Relaxed molecules: computed positions (bohr); atoms in no particular order

H1: at (1.314, 4.396, -0.328)
C2: at (1.168, 3.007, -1.829)
H3: at (-2.555, -2.100, -2.518)
O4: at (2.089, -0.451, 4.916)
C5: at (0.059, -0.154, 1.230)
H6: at (3.509, 0.408, 5.641)
H7: at (-1.558, -2.413, 4.152)
H8: at (0.380, 3.885, -3.513)
C9: at (-1.639, -2.250, 2.113)
H10: at (-3.570, -1.904, 1.495)
H11: at (-2.063, 0.441, -4.618)
H12: at (0.446, -1.671, -3.911)
H13: at (3.073, 2.315, -2.249)
N14: at (-0.511, 0.982, -1.057)
F15: at (-0.857, -4.540, 1.082)
C16: at (-1.201, -0.688, -3.132)
N17: at (1.913, 0.733, 2.530)

Bonds of each atom but hydrogen, with their lengths:
C2: H1 2.050, H8 2.056, H13 2.070, N14 2.741
O4: H6 1.811, N17 2.669
C5: C9 2.838, N14 2.616, N17 2.432
C9: C5 2.838, H7 2.047, H10 2.057, F15 2.630
N14: C2 2.741, C5 2.616, C16 2.751
F15: C9 2.630
C16: H3 2.050, H11 2.056, H12 2.070, N14 2.751
N17: O4 2.669, C5 2.432

Double bond: C5=N17

SMILES: CN(C)/C(CF)=N/O

Atoms in the order of the SMILES: C16, N14, C2, C5, C9, F15, N17, O4

H1: at (2.526, -4.268, -3.420)
N2: at (-0.397, -2.008, 1.799)
H3: at (5.641, 1.875, 6.252)
H4: at (-1.594, 0.606, 4.360)
C5: at (0.026, 0.369, 3.112)
C6: at (0.924, -3.641, -2.314)
H7: at (-3.166, -3.129, -2.425)
H8: at (3.333, -2.500, 0.638)
C9: at (-1.991, -5.055, -5.654)
C10: at (1.399, -2.695, 0.001)
O11: at (-4.069, 2.024, 0.475)
C12: at (-1.794, 5.114, -1.911)
H13: at (3.752, 3.977, 4.216)
H14: at (-3.000, 6.697, -1.396)
N15: at (0.054, 2.547, 1.438)
H16: at (2.690, -1.564, 5.579)
H17: at (-2.466, 4.362, -3.700)
C18: at (2.391, 0.246, 4.674)
C19: at (-1.564, -3.919, -3.430)
C20: at (4.015, 2.129, 5.047)
H21: at (-3.874, -5.196, -6.425)
H22: at (0.139, 5.777, -2.126)
C23: at (-2.063, 3.092, 0.075)
H24: at (-0.459, -5.873, -6.734)
H25: at (1.730, 3.092, 0.727)
H26: at (-2.187, -2.053, 1.138)

Bonds of each atom but hydrogen, with their lengths:
N2: C5 2.748, C10 2.633, H26 1.909
C5: N2 2.748, H4 2.059, N15 2.747, C18 2.837
C6: H1 2.045, C10 2.546, C19 2.741
C9: C19 2.534, H21 2.040, H24 2.045
C10: N2 2.633, C6 2.546, H8 2.046
O11: C23 2.308
C12: H14 2.056, H17 2.054, H22 2.055, C23 2.847
N15: C5 2.747, C23 2.576, H25 1.900
C18: C5 2.837, H16 2.046, C20 2.514
C19: C6 2.741, H7 2.050, C9 2.534
C20: H3 2.040, H13 2.043, C18 2.514
C23: O11 2.308, C12 2.847, N15 2.576

Double bonds: C6=C10, C9=C19, O11=C23, C18=C20

SMILES: C=C/C=C\N[C@@H](C=C)NC(C)=O

Atoms in the order of the SMILES: C9, C19, C6, C10, N2, C5, C18, C20, N15, C23, C12, O11